Isomers (calculated, gas phase, 298.15 K, ±0.9 kJ/mol)

C8H15NO2S

isomer: relative enthalpy (kJ/mol)
C/N=C(\CC1CCC1)S(C)(=O)=O: 0
C/N=C(/CC1CCC1)S(C)(=O)=O: 15

C10H10O3

O=CC/C(O)=C/Oc1ccccc1: 0
O=CC/C(O)=C\Oc1ccccc1: 5

C7H15NO4S2

CS(=O)(=O)[C@H]1CC[C@H](S(C)(=O)=O)NC1: 0
CS(=O)(=O)[C@H]1CC[C@@H](S(C)(=O)=O)NC1: 8

C9H16S

C1CC[C@H]2CSCC[C@@H]2C1: 0
C1CC[C@H]2CSCC[C@H]2C1: 10

C10H18ClN3O3

C[C@]1(Cl)CC[C@]2(N)N(CCO)CC[C@@]21[N+](=O)[O-]: 0
C[C@]1(Cl)CC[C@@]2(N)N(CCO)CC[C@@]12[N+](=O)[O-]: 1
C[C@]1(Cl)CC[C@]2(N)N(CCO)CC[C@]21[N+](=O)[O-]: 60
C[C@]1(Cl)CC[C@@]2(N)N(CCO)CC[C@]12[N+](=O)[O-]: 66

C11H12

C=C[C@H]1C[C@@H]1c1ccccc1: 0
C=C[C@H]1C[C@H]1c1ccccc1: 1

C10H10O4

COc1ccc([C@H]2O[C@@H]2C(=O)O)cc1: 0
COc1ccc([C@H]2O[C@H]2C(=O)O)cc1: 6

C6H9NO5

COC/C(O)=C/C(=O)C[N+](=O)[O-]: 0
COC/C(O)=C\C(=O)C[N+](=O)[O-]: 21